Relaxed molecules: calculated positions (pm); atoms in no particular order

| atom | x (pm) | y (pm) | z (pm) |
| --- | --- | --- | --- |
| N1 | -177.5 | 219.3 | -337.5 |
| H2 | 153.4 | 151.4 | -33.0 |
| C3 | -122.7 | 151.4 | -229.4 |
| O4 | 286.6 | -61.2 | 365.8 |
| C5 | 201.1 | -100.7 | 287.7 |
| O6 | 3.3 | -192.1 | 105.5 |
| C7 | 54.0 | -66.2 | 94.1 |
| H8 | -178.2 | -119.5 | -33.3 |
| H9 | 0.3 | -367.5 | 203.6 |
| H10 | 51.4 | 277.0 | -216.4 |
| C11 | 48.9 | -271.2 | 205.5 |
| H12 | -277.0 | 208.8 | -348.4 |
| H13 | -280.3 | 5.9 | -217.9 |
| C14 | -127.7 | -32.7 | -72.9 |
| H15 | -148.2 | 315.0 | -347.1 |
| C16 | 57.4 | 119.9 | -71.6 |
| C17 | -5.7 | 7.3 | -17.9 |
| C18 | 142.1 | -234.3 | 294.2 |
| C19 | -185.5 | 38.3 | -176.9 |
| H20 | 183.0 | 82.2 | 170.4 |
| H21 | 173.9 | -302.8 | 371.2 |
| C22 | 0.2 | 190.9 | -175.5 |
| C23 | 147.2 | -19.2 | 179.8 |

Bonds of each atom but hydrogen, with their lengths:
N1: C3 138.9, H12 100.6, H15 100.5
C3: N1 138.9, C19 139.6, C22 139.9
O4: C5 122.4
C5: O4 122.4, C18 146.2, C23 145.6
O6: C7 136.2, C11 135.4
C7: O6 136.2, C17 146.7, C23 135.1
C11: O6 135.4, H9 107.9, C18 133.8
C14: H8 107.9, C17 139.7, C19 138.6
C16: H2 108.2, C17 139.8, C22 138.2
C17: C7 146.7, C14 139.7, C16 139.8
C18: C5 146.2, C11 133.8, H21 107.9
C19: C3 139.6, H13 108.2, C14 138.6
C22: C3 139.9, H10 108.2, C16 138.2
C23: C5 145.6, C7 135.1, H20 107.9

Double bond: O4=C5
Aromatic bonds: C3:C19, C3:C22, C5:C18, C5:C23, O6:C7, O6:C11, C7:C23, C11:C18, C14:C17, C14:C19, C16:C17, C16:C22

SMILES: Nc1ccc(-c2cc(=O)cco2)cc1

Atoms in the order of the SMILES: N1, C3, C22, C16, C17, C7, C23, C5, O4, C18, C11, O6, C14, C19


| atom | x (pm) | y (pm) | z (pm) |
| --- | --- | --- | --- |
| N1 | -41.7 | 46.7 | 182.1 |
| H2 | -55.4 | -130.4 | -350.6 |
| C3 | -121.4 | -146.5 | -265.6 |
| H4 | -219.5 | -106.5 | -290.5 |
| C5 | -22.8 | -27.1 | -48.7 |
| N6 | 24.6 | 109.8 | 279.9 |
| H7 | 215.4 | 193.2 | 283.9 |
| C8 | 29.4 | 36.4 | 66.8 |
| C9 | 150.8 | 97.6 | 92.0 |
| H10 | 232.5 | 108.2 | 23.1 |
| C11 | 141.8 | 140.9 | 225.3 |
| H12 | -131.2 | -253.7 | -249.8 |
| H13 | -134.6 | 12.6 | 198.7 |
| C14 | -67.8 | -81.4 | -146.7 |

Bonds of each atom but hydrogen, with their lengths:
N1: N6 133.9, C8 135.9, H13 100.3
C3: H2 108.8, H4 108.8, H12 108.8, C14 145.8
C5: C8 141.8, C14 120.7
N6: N1 133.9, C11 133.0
C8: N1 135.9, C5 141.8, C9 138.3
C9: C8 138.3, H10 107.4, C11 140.4
C11: N6 133.0, H7 107.6, C9 140.4
C14: C3 145.8, C5 120.7

Triple bond: C5#C14
Aromatic bonds: N1:N6, N1:C8, N6:C11, C8:C9, C9:C11

SMILES: CC#Cc1ccn[nH]1

Atoms in the order of the SMILES: C3, C14, C5, C8, C9, C11, N6, N1


| atom | x (pm) | y (pm) | z (pm) |
| --- | --- | --- | --- |
| H1 | 78.5 | 110.2 | 139.1 |
| H2 | 140.7 | -140.8 | 279.6 |
| H3 | -58.1 | -262.5 | -89.9 |
| H4 | -118.0 | -138.0 | -213.8 |
| H5 | -89.1 | 98.2 | -175.5 |
| O6 | 63.9 | 199.0 | 104.0 |
| C7 | -24.8 | -58.9 | -41.9 |
| C8 | -39.7 | 80.9 | -81.0 |
| C9 | -69.5 | -159.4 | -119.7 |
| H10 | -17.4 | 288.5 | -56.6 |
| C11 | 0.5 | 190.5 | -14.6 |
| C12 | 39.2 | -91.3 | 82.7 |
| C13 | 93.4 | -116.5 | 187.7 |

Bonds of each atom but hydrogen, with their lengths:
O6: H1 96.6, C11 134.8
C7: C8 145.9, C9 134.7, C12 143.8
C8: H5 108.0, C7 145.9, C11 134.3
C9: H3 107.9, H4 108.0, C7 134.7
C11: O6 134.8, C8 134.3, H10 108.1
C12: C7 143.8, C13 120.8
C13: H2 106.2, C12 120.8

Double bonds: C7=C9, C8=C11
Triple bond: C12#C13

SMILES: C#CC(=C)/C=C\O

Atoms in the order of the SMILES: C13, C12, C7, C9, C8, C11, O6